## Calculated geometry (isolated molecules, Å, at the energy minimum)

### N#Cc1ccc2ccc(C(=O)O)nc2c1, C11H6N2O2

Rotational constants (GHz): 1.498, 0.336, 0.275

21
N#Cc1ccc2ccc(C(=O)O)nc2c1 C11H6N2O2
N 3.8955 3.3208 -0.3672
C -1.9881 -1.3650 0.1599
C -2.0229 0.0003 0.1004
H 0.4798 3.8662 -0.2028
C -0.8092 0.7226 0.0094
C 1.6455 2.0461 -0.1781
C 1.6335 0.6724 -0.1115
O 0.5856 -3.9893 0.1643
H -1.6878 2.6941 -0.0356
C -0.6547 -3.5036 0.1975
O -1.6332 -4.1945 0.2745
H -2.8758 -1.9745 0.2286
C 0.4366 2.7886 -0.1497
C 0.4015 -0.0112 -0.0166
H 1.1796 -3.2216 0.1016
N 0.4219 -1.3710 0.0460
H 2.5490 0.0998 -0.1319
C -0.7278 -2.0002 0.1301
H -2.9611 0.5381 0.1201
C 2.8940 2.7458 -0.2814
C -0.7619 2.1360 -0.0576

### N#Cc1ccc2ccc(C(N)=O)cc2n1, C11H7N3O

Rotational constants (GHz): 1.518, 0.329, 0.272

22
N#Cc1ccc2ccc(C(N)=O)cc2n1 C11H7N3O
C 0.5665 -1.5118 2.4173
N 0.4645 -0.3608 -3.8367
C 1.1141 -2.6453 3.1267
C 0.1408 0.7871 -3.1808
C -0.6629 0.5348 2.4707
C -0.1469 -0.5337 3.1510
C 0.4575 -0.3694 -0.9597
N 0.7719 -1.4740 1.1182
H -0.2670 -0.6488 4.2175
H -1.1099 2.5366 -1.6720
H -1.2144 1.3090 2.9869
C -0.0450 0.6729 -1.6975
C -0.4721 0.6232 1.0741
H 0.4873 -0.3100 -4.8392
C -0.7535 1.7219 -1.0589
H 1.0414 -1.1665 -1.3984
H 0.2983 -1.2545 -3.4156
C -0.9674 1.6952 0.2914
N 1.5298 -3.5375 3.7352
C 0.2538 -0.4156 0.4407
O 0.0264 1.8556 -3.7497
H -1.5131 2.4918 0.7789

### N#Cc1ccc2ccc(C3CC3)nc2c1, C13H10N2

Rotational constants (GHz): 1.284, 0.360, 0.287

25
N#Cc1ccc2ccc(C3CC3)nc2c1 C13H10N2
C 1.3427 -2.1192 -1.9796
C 0.3666 -0.5460 -0.4287
H -0.1845 -0.7031 -2.5018
C -1.5762 2.0871 1.1865
C 1.1984 -1.0573 0.5954
H -3.7583 2.4150 0.9327
H 0.0666 1.0065 3.0359
H 2.7356 -2.4873 1.0953
C 0.1833 0.5380 2.0690
C 2.1026 -2.1061 0.3053
H 2.8685 -3.4302 -1.1864
H -3.0086 1.2298 -0.2496
C 1.4293 -2.6792 -3.2981
H -1.2629 2.8746 -0.8454
C -1.8244 3.0603 0.0574
H -1.6077 2.4837 2.1905
C -2.8766 2.0684 0.4166
C 0.4544 -1.0988 -1.7261
C -0.6106 0.9880 0.9773
C 2.1796 -2.6314 -0.9558
H 1.6958 -0.8369 2.6906
N 1.5072 -3.1399 -4.3578
C 1.0785 -0.4750 1.8791
H -1.9768 4.0945 0.3240
N -0.5226 0.4646 -0.2264

### N#Cc1ccc2ccc(F)cc2n1, C10H5FN2

Rotational constants (GHz): 2.108, 0.484, 0.393

18
N#Cc1ccc2ccc(F)cc2n1 C10H5FN2
N 2.5567 -3.9761 0.9129
H 3.2344 -0.6159 0.8276
C -0.4802 -0.5056 -0.0724
C 2.0129 -2.9749 0.7114
N 0.1128 -1.7058 0.1633
C 0.2257 0.7236 -0.0021
C -1.8568 -0.5080 -0.4001
C -1.7929 1.9204 -0.5843
C 2.1905 -0.5289 0.5691
F -3.7669 0.7107 -0.9590
H -2.3940 -1.4421 -0.4521
H -2.3406 2.8278 -0.7899
C -2.4666 0.6856 -0.6443
C 1.5957 0.6800 0.3318
C -0.4622 1.9332 -0.2656
H 2.1607 1.5998 0.3981
C 1.3932 -1.6924 0.4673
H 0.0775 2.8683 -0.2117

### N#Cc1ccc2ccc(S)cc2n1, C10H6N2S

Rotational constants (GHz): 1.835, 0.383, 0.317

19
N#Cc1ccc2ccc(S)cc2n1 C10H6N2S
H -1.9679 3.0980 -2.3063
C 1.5591 -1.1992 1.6661
H -2.5681 -0.8452 -2.3768
C -0.1249 -0.8857 -0.0121
C -1.8115 -0.4806 -1.6955
C 0.6230 -1.7382 0.8250
C -1.5537 0.9152 -1.6259
C 2.7162 0.7830 2.5402
H 0.4499 -2.8055 0.7966
C -1.1147 -1.3551 -0.9098
C 0.1309 0.5073 0.0557
C -0.5992 1.3976 -0.7658
N 3.5143 1.1961 3.2694
N 1.0614 1.0412 0.8914
H -0.3762 2.4521 -0.6858
H 2.1570 -1.8065 2.3282
S -2.5150 1.9384 -2.6831
C 1.7330 0.2040 1.6536
H -1.3135 -2.4169 -0.9651

### N#Cc1ccc2ccc(S)nc2c1, C10H6N2S

Rotational constants (GHz): 1.813, 0.386, 0.318

19
N#Cc1ccc2ccc(S)nc2c1 C10H6N2S
C 1.9704 1.5629 0.8776
S 2.4754 0.5914 3.3642
H 2.7588 2.2662 1.1038
N 0.6606 -0.3112 1.6543
C -0.4451 0.5980 -1.7724
N -3.6071 -3.0013 -1.3006
C 1.3132 1.5855 -0.3158
H -0.2152 1.3121 -2.5516
C -0.0032 -0.2906 0.4608
C -2.7631 -2.2273 -1.1283
H -1.9979 -0.3703 -2.8769
H 1.5642 2.3143 -1.0749
H -1.2352 -1.9516 1.0483
C -1.4331 -0.3323 -1.9574
C 1.6000 0.5803 1.8399
C -1.0218 -1.2459 0.2593
C -1.7216 -1.2607 -0.9271
C 0.2860 0.6402 -0.5637
H 1.8148 -0.4599 3.8606